## Calculated bonds broken and formed (gas phase, 298.15 K, bond dissociation enthalpies in kcal/mol, ±0.5 kcal/mol)

CC(C)(C)CO[SiH2]CO + ammonia, N -> methylamine, CN + CC(C)CO[SiH2]CO; broken C-C in CC(C)(C)CO[SiH2]CO 89.0, N-H in ammonia, N 107.2; formed C-N in methylamine, CN 84.2, C-H in CC(C)CO[SiH2]CO 98.2; ΔH 196.2 - 182.4 = 13.8 kcal/mol